## Geometry and vibrations, calculated (isolated molecules, Å, at the energy minimum)

### CC(=O)O[C@H]1CC[C@@H]1Br, C6H9BrO2

18
CC(=O)O[C@H]1CC[C@@H]1Br C6H9BrO2
C 0.7013 0.2345 1.7446
H 2.7801 0.4702 2.1166
C -0.1873 -0.4957 -0.2859
H -1.8227 0.1604 -2.8231
H -1.9801 -1.3965 -1.9774
H -1.3665 1.2993 -0.6195
C -1.4887 -0.4268 -1.9738
C -1.5174 0.2228 -0.5671
H 1.8884 1.9789 2.0046
H -0.3493 -1.4726 0.1647
Br 0.9117 -2.1381 -2.5004
H 0.5774 0.2863 -2.1505
C 1.8460 0.9598 2.3826
O 0.8426 0.1973 0.4011
C 0.0279 -0.5769 -1.7871
H -2.3467 -0.0090 0.0924
H 1.7166 0.9646 3.4584
O -0.2333 -0.2585 2.3198

Harmonic vibrations (cm^-1): 32, 46, 80, 137, 157, 164, 288, 350, 362, 460, 555, 609, 636, 747, 802, 895, 920, 944, 965, 1023, 1040, 1073, 1102, 1114, 1149, 1205, 1230, 1248, 1254, 1274, 1280, 1302, 1400, 1420, 1481, 1487, 1488, 1507, 1803, 3068, 3084, 3092, 3107, 3131, 3143, 3155, 3165, 3185
Zero-point energy: 90.3 kcal/mol
Entropy at 298.15 K (vibrations below 60 cm^-1 counted as 60): 421.6 J/(mol K)
Rotational constants (GHz): 2.075, 0.555, 0.474

### CC(=O)O[C@H]1CC[C@H]1C(C)=O, C8H12O3

23
CC(=O)O[C@H]1CC[C@H]1C(C)=O C8H12O3
C -0.1403 -1.5169 -0.7145
C -0.4564 -1.1289 0.7142
C 1.6825 2.5858 -0.9280
C -2.1715 0.1982 0.6819
H 1.6551 -2.6398 -0.6450
H 1.4522 2.2182 -1.9253
H -2.8318 0.8107 1.2893
C -1.9509 -1.2818 1.0734
O -0.0884 1.2757 -0.1173
C -0.6713 0.4054 0.8521
H -2.4959 -2.0184 0.4919
C 1.1985 1.6105 0.1010
O -1.0119 -1.6846 -1.5394
H 1.1621 3.5327 -0.7965
O 1.8517 1.1663 1.0110
C 1.3180 -1.6826 -1.0481
H -2.0898 -1.4582 2.1372
H -0.3856 0.7371 1.8474
H 2.7499 2.7336 -0.8118
H -2.4431 0.2741 -0.3679
H 1.9203 -0.9108 -0.5705
H 1.4583 -1.6806 -2.1246
H 0.2882 -1.5457 1.3895

Harmonic vibrations (cm^-1): 47, 54, 81, 86, 105, 142, 172, 204, 268, 322, 375, 389, 469, 559, 602, 617, 663, 695, 764, 793, 899, 929, 942, 964, 982, 1008, 1037, 1050, 1073, 1101, 1127, 1134, 1196, 1210, 1254, 1263, 1266, 1283, 1296, 1370, 1393, 1407, 1418, 1476, 1478, 1480, 1484, 1487, 1500, 1769, 1794, 3041, 3065, 3086, 3088, 3098, 3110, 3114, 3141, 3149, 3160, 3162, 3181
Zero-point energy: 119.9 kcal/mol
Entropy at 298.15 K (vibrations below 60 cm^-1 counted as 60): 452.1 J/(mol K)
Rotational constants (GHz): 1.616, 0.891, 0.724

### CC(=O)O[C@H]1CC[C@@H]1C(C)=O, C8H12O3

23
CC(=O)O[C@H]1CC[C@@H]1C(C)=O C8H12O3
H 0.2643 -2.7874 1.0154
O -1.8752 -1.9592 -0.1327
C 0.6931 -1.8490 1.3594
C 0.3531 1.4329 -1.3817
H 0.1670 3.3121 -2.3480
C 1.8592 -1.3842 0.4587
C 0.9361 2.7298 -1.8541
H 0.8674 -1.8869 2.4304
H 2.5076 -0.6829 0.9807
H 0.4258 -1.1923 -1.1995
H -3.6256 -0.3117 0.6514
H 1.7615 2.5372 -2.5354
H -2.4254 0.9994 0.5175
H -2.5885 0.1213 2.0367
H -0.0382 0.2273 1.4432
C 0.8282 -0.6200 -0.3648
O 1.2912 0.6504 -0.8209
C -2.6375 0.0227 0.9511
H 2.4593 -2.1348 -0.0477
C -0.1528 -0.6632 0.8253
O -0.8062 1.1123 -1.4677
C -1.5966 -0.9542 0.4858
H 1.3322 3.2805 -1.0031

Harmonic vibrations (cm^-1): 39, 56, 73, 96, 110, 142, 159, 207, 244, 321, 346, 394, 468, 573, 594, 609, 613, 683, 784, 816, 920, 933, 942, 964, 991, 1000, 1026, 1072, 1074, 1112, 1124, 1150, 1195, 1227, 1249, 1259, 1271, 1288, 1293, 1363, 1388, 1405, 1421, 1471, 1481, 1487, 1488, 1488, 1508, 1768, 1791, 3042, 3067, 3079, 3082, 3086, 3098, 3118, 3140, 3142, 3154, 3165, 3182
Zero-point energy: 119.8 kcal/mol
Entropy at 298.15 K (vibrations below 60 cm^-1 counted as 60): 454.0 J/(mol K)
Rotational constants (GHz): 1.508, 0.922, 0.649

### CC(=O)O[C@H]1CC[C@H]1C(C)C, C9H16O2

27
CC(=O)O[C@H]1CC[C@H]1C(C)C C9H16O2
H -0.9832 -0.4533 -1.2229
H -3.2220 0.3596 -0.4920
H -2.1414 0.1522 0.8870
C 0.8500 -1.7962 1.8177
H -2.4675 1.7683 0.2521
H -2.2671 1.0058 -2.7736
O 1.5236 -1.3715 2.7210
H 2.5570 1.5224 0.8066
H 2.8437 -0.1948 0.4717
H 0.4754 0.7238 1.9071
C 0.7204 0.3633 0.9119
C 2.1340 0.6212 0.3669
C -2.3069 0.7243 -0.0256
H -0.6604 -3.2874 1.6783
H -0.5343 1.2837 -2.9545
H 0.7483 -3.5918 0.6741
O 0.3690 -1.0274 0.8230
C 0.4255 -3.2242 1.6455
C -1.3752 1.3734 -2.2665
H -1.5242 2.4341 -2.0541
H 1.9129 1.7131 -1.6062
H 0.8567 -3.8252 2.4377
H 0.0324 2.1512 -0.0500
H 1.4964 -0.0119 -1.6366
C 1.5112 0.8884 -1.0228
C 0.1489 1.0968 -0.3190
C -1.1233 0.6021 -0.9767

Harmonic vibrations (cm^-1): 38, 58, 74, 89, 117, 143, 177, 228, 242, 250, 308, 349, 375, 451, 462, 532, 612, 643, 685, 751, 869, 887, 907, 931, 951, 959, 961, 987, 996, 1033, 1047, 1072, 1102, 1132, 1169, 1191, 1205, 1228, 1256, 1265, 1276, 1289, 1294, 1312, 1360, 1384, 1403, 1408, 1414, 1420, 1477, 1481, 1488, 1494, 1498, 1501, 1511, 1517, 1797, 3025, 3026, 3027, 3045, 3065, 3066, 3079, 3096, 3102, 3110, 3112, 3116, 3126, 3140, 3144, 3181
Zero-point energy: 149.4 kcal/mol
Entropy at 298.15 K (vibrations below 60 cm^-1 counted as 60): 464.4 J/(mol K)
Rotational constants (GHz): 1.764, 0.703, 0.583

### CC(=O)O[C@H]1CC[C@@H]1C(C)C, C9H16O2

27
CC(=O)O[C@H]1CC[C@@H]1C(C)C C9H16O2
H 3.3059 -0.3654 0.8926
C -1.1887 1.1057 1.4217
C -0.8001 0.4261 0.1055
H 3.1192 1.3794 1.0783
H 1.6206 1.4340 -0.9055
H 2.5860 -0.4958 -2.1397
H -1.5105 0.3584 2.1461
C 0.6429 0.3106 0.6013
H -0.8939 1.1052 -0.7428
H -1.9140 1.9118 1.3752
C -3.2422 -2.0916 -0.9645
H 0.8413 -0.6938 -1.9461
H 0.7262 1.3750 2.6027
H -3.1875 -2.7228 -0.0802
C 1.7824 0.4850 -0.3815
H 3.9376 0.7244 -0.3415
H 0.5536 2.4213 1.1804
O -1.4132 -0.8227 -0.2213
O -3.2776 0.3085 -0.7636
H -4.2702 -1.9947 -1.2936
C 1.7888 -0.6389 -1.4102
C 0.3093 1.4460 1.6020
H -2.6419 -2.5607 -1.7414
C -2.6859 -0.7346 -0.6515
C 3.1138 0.5647 0.3540
H 1.9491 -1.6010 -0.9201
H 0.7491 -0.6339 1.1434

Harmonic vibrations (cm^-1): 42, 51, 60, 80, 144, 147, 159, 229, 242, 266, 309, 323, 362, 447, 478, 509, 595, 614, 677, 797, 813, 900, 919, 930, 943, 947, 974, 991, 1017, 1043, 1072, 1087, 1113, 1136, 1171, 1189, 1209, 1224, 1250, 1258, 1265, 1278, 1288, 1328, 1359, 1387, 1405, 1410, 1421, 1426, 1481, 1486, 1488, 1492, 1498, 1508, 1512, 1516, 1796, 3003, 3026, 3028, 3039, 3063, 3066, 3072, 3079, 3098, 3103, 3110, 3112, 3130, 3140, 3150, 3182
Zero-point energy: 149.3 kcal/mol
Entropy at 298.15 K (vibrations below 60 cm^-1 counted as 60): 466.9 J/(mol K)
Rotational constants (GHz): 1.916, 0.639, 0.522

### CC(=O)O[C@H]1CC[C@H]1C(N)=O, C7H11NO3

22
CC(=O)O[C@H]1CC[C@H]1C(N)=O C7H11NO3
C 0.8977 -1.0913 0.0170
H -1.6626 -2.3889 -1.2006
H 1.3953 -1.2947 0.9619
C -0.9649 1.1899 1.1375
H 2.4240 1.8606 -0.2976
C 1.5802 0.0561 -0.7015
H -0.8187 -1.0463 -2.0208
H -2.6545 2.4328 0.7695
O 1.7113 0.1011 -1.9104
H 1.2386 -2.3520 -1.7938
H 1.7922 1.0404 1.0960
C -0.6369 -0.8947 0.1207
H -1.1383 3.0468 0.1308
H -1.4433 3.1181 1.8846
N 2.0346 1.0362 0.1219
C -0.8188 -1.7061 -1.1568
H 0.5834 -3.2233 -0.3790
C -1.5930 2.5403 0.9800
O -0.3272 0.8198 2.0949
H -1.0194 -1.3897 1.0110
O -1.1781 0.4257 0.0559
C 0.5984 -2.2808 -0.9211

Harmonic vibrations (cm^-1): 50, 64, 86, 107, 114, 174, 190, 280, 317, 336, 380, 430, 492, 571, 593, 615, 655, 699, 746, 779, 816, 919, 937, 950, 979, 1029, 1049, 1073, 1077, 1120, 1130, 1143, 1210, 1256, 1265, 1267, 1282, 1293, 1304, 1383, 1417, 1430, 1475, 1480, 1487, 1499, 1631, 1760, 1781, 3066, 3087, 3089, 3095, 3111, 3142, 3150, 3164, 3182, 3589, 3729
Zero-point energy: 113.7 kcal/mol
Entropy at 298.15 K (vibrations below 60 cm^-1 counted as 60): 441.2 J/(mol K)
Rotational constants (GHz): 1.666, 0.934, 0.753